Conformers (calculated, gas phase, atoms numbered as in the SMILES, hydrogens last, machine-learned potential, ±0.4 kJ/mol)

FC(F)(F)/N=C\C=C\c1ccco1:

conformer,shape,ΔE (kJ/mol)
1,F1-C2-N5-C6 -61°; N5-C6-C7-C8 -180°; C7-C8-C9-C10 -180°,0.0
2,F1-C2-N5-C6 -61°; N5-C6-C7-C8 180°; C7-C8-C9-C10 0°,4.3
3,F1-C2-N5-C6 -45°; N5-C6-C7-C8 -28°; C7-C8-C9-C10 179°,22.8

CC(=O)OCOC(=O)NC[N+](=O)[O-]:

conformer,shape,ΔE (kJ/mol)
1,C1-C2-O4-C5 -177°; C2-O4-C5-O6 79°; O4-C5-O6-C7 80°; C5-O6-C7-O8 7°; O6-C7-N9-C10 167°,0.0
2,C1-C2-O4-C5 -176°; C2-O4-C5-O6 173°; O4-C5-O6-C7 -80°; C5-O6-C7-O8 -4°; O6-C7-N9-C10 -168°,6.1
3,C1-C2-O4-C5 -179°; C2-O4-C5-O6 81°; O4-C5-O6-C7 -179°; C5-O6-C7-O8 -2°; O6-C7-N9-C10 167°,6.6
4,C1-C2-O4-C5 -178°; C2-O4-C5-O6 83°; O4-C5-O6-C7 174°; C5-O6-C7-O8 -2°; O6-C7-N9-C10 -168°,8.3
5,C1-C2-O4-C5 180°; C2-O4-C5-O6 -178°; O4-C5-O6-C7 -178°; C5-O6-C7-O8 -1°; O6-C7-N9-C10 -167°,14.2

C/N=C(\COc1ccccc1)c1ccccc1:

conformer,shape,ΔE (kJ/mol)
1,N2-C3-C4-O5 149°; C3-C4-O5-C6 -66°; C4-O5-C6-C7 -4°; N2-C3-C12-C13 -29°,0.0
2,N2-C3-C4-O5 -91°; C3-C4-O5-C6 -180°; C4-O5-C6-C7 0°; N2-C3-C12-C13 -18°,0.0
3,N2-C3-C4-O5 -48°; C3-C4-O5-C6 -65°; C4-O5-C6-C7 172°; N2-C3-C12-C13 28°,0.1
4,N2-C3-C4-O5 119°; C3-C4-O5-C6 174°; C4-O5-C6-C7 -176°; N2-C3-C12-C13 -10°,1.9

Oc1ccc(Br)o1:

conformer,shape,ΔE (kJ/mol)
1,H8-O1-C2-C3 180°,0.0
2,H8-O1-C2-C3 2°,3.7

C#CC(=O)n1cnnc1COC:

conformer,shape,ΔE (kJ/mol)
1,C2-C3-N5-C6 11°; N8-C9-C10-O11 -113°; C9-C10-O11-C12 -167°,0.0
2,C2-C3-N5-C6 9°; N8-C9-C10-O11 -106°; C9-C10-O11-C12 72°,0.1
3,C2-C3-N5-C6 -173°; N8-C9-C10-O11 -111°; C9-C10-O11-C12 71°,2.0
4,C2-C3-N5-C6 -165°; N8-C9-C10-O11 -117°; C9-C10-O11-C12 -175°,4.6
5,C2-C3-N5-C6 -1°; N8-C9-C10-O11 4°; C9-C10-O11-C12 -76°,5.3

C=C[C@H]1CC[C@H](NC)C[C@H]1C(F)(F)F:

conformer,shape,ΔE (kJ/mol)
1,C1-C2-C3-C4 113°; C5-C6-N7-C8 69°; C9-C10-C11-F12 54°; C2 on C3 axial; N7 on C6 axial; C11 on C10 equatorial,0.0
2,C1-C2-C3-C4 8°; C5-C6-N7-C8 69°; C9-C10-C11-F12 50°; C2 on C3 axial; N7 on C6 axial; C11 on C10 equatorial,2.8
3,C1-C2-C3-C4 121°; C5-C6-N7-C8 164°; C9-C10-C11-F12 -45°; C2 on C3 equatorial; N7 on C6 equatorial; C11 on C10 axial,6.8
4,C1-C2-C3-C4 113°; C5-C6-N7-C8 175°; C9-C10-C11-F12 175°; C2 on C3 axial; N7 on C6 axial; C11 on C10 equatorial,7.0
5,C1-C2-C3-C4 0°; C5-C6-N7-C8 164°; C9-C10-C11-F12 74°; C2 on C3 equatorial; N7 on C6 equatorial; C11 on C10 axial,8.2